Distorted molecules, calculated positions (Å) and forces (kJ/mol/Å, ±0.9). Atoms in the order of the SMILES, hydrogens last

# FC(F)(F)OCOCOC[C@H]1CO1

Energy above the relaxed shape: 511.2 kJ/mol

atom  x (Å)   y (Å)   z (Å)   Fx (kJ/mol/Å)  Fy (kJ/mol/Å)  Fz (kJ/mol/Å)
F1    -1.684  4.119   1.192   106.1          -137.2         -63.7
C2    -1.402  3.033   1.937   12.4           260.0          569.5
F3    -1.163  3.517   3.187   31.7           108.9          17.6
F4    -2.548  2.426   2.156   -40.9          -137.7         -162.4
O5    -0.274  2.288   1.777   -253.5         112.4          -71.2
C6    -0.555  1.631   0.620   568.8          -15.2          -508.2
O7    -1.245  0.518   0.642   -92.2          -286.1         -124.5
C8    -0.424  -0.550  1.098   -172.5         -178.3         531.8
O9    0.784   -0.975  0.568   -265.1         -90.2          -251.8
C10   0.343   -1.930  -0.659  -223.9         221.3          156.4
C11   1.567   -2.076  -1.377  105.3          -481.7         185.2
C12   1.629   -1.932  -2.838  -140.8         -1148.1        -848.1
O13   1.829   -1.027  -2.090  458.1          1382.6         360.2
H14   0.463   1.528   0.043   -81.1          -76.0          166.7
H15   -0.863  2.203   -0.194  -205.1         189.5          -49.5
H16   -0.345  -0.176  2.145   160.1          -41.8          -34.3
H17   -1.116  -1.442  1.422   77.7           128.1          -173.9
H18   -0.468  -1.357  -1.280  170.3          -68.3          98.8
H19   -0.208  -2.797  -0.283  71.0           2.2            40.5
H20   2.494   -2.512  -0.905  -136.5         20.2           -17.1
H21   0.743   -1.944  -3.461  -50.2          12.2           7.2
H22   2.425   -2.656  -3.459  -99.5          223.1          170.7

# O=C(/C=C(/O)C1CC1)C[N+](=O)[O-]

Energy above the relaxed shape: 37.1 kJ/mol

atom  x (Å)   y (Å)   z (Å)   Fx (kJ/mol/Å)  Fy (kJ/mol/Å)  Fz (kJ/mol/Å)
O1    -1.944  0.728   0.399   148.3          24.3           109.2
C2    -0.900  0.765   1.094   -249.8         -18.3          -141.9
C3    0.331   0.162   0.744   154.5          -109.7         -92.0
C4    0.589   -0.489  -0.454  185.9          26.4           155.2
O5    1.830   -1.054  -0.689  -184.4         37.2           -54.6
C6    -0.266  -0.652  -1.559  -264.7         67.0           -107.4
C7    0.273   -0.674  -2.984  94.9           34.6           11.1
C8    -0.235  -1.913  -2.357  174.6          -90.2          -29.3
C9    -1.058  1.467   2.421   80.3           -67.1          52.1
N10   0.245   1.573   3.132   111.3          264.8          -52.5
O11   0.587   0.721   3.925   -9.5           -18.7          -8.5
O12   0.928   2.602   2.829   -105.3         -194.4         56.2
H13   1.153   0.153   1.468   -34.0          12.4           -23.9
H14   2.354   -0.901  0.069   97.9           17.2           117.6
H15   -1.267  -0.211  -1.423  76.7           -26.1          -4.7
H16   1.349   -0.535  -3.061  -22.3          -26.5          6.1
H17   -0.253  -0.173  -3.775  -47.0          8.4            11.9
H18   0.543   -2.651  -2.113  -50.6          40.5           5.2
H19   -1.128  -2.330  -2.725  -96.8          -21.7          -10.1
H20   -1.419  2.461   2.258   -23.7          37.2           2.4
H21   -1.674  0.862   3.070   -36.2          2.7            -2.0

# ClC[C@H]1C[C@H]1Oc1ccccc1

Energy above the relaxed shape: 636.6 kJ/mol

atom  x (Å)   y (Å)   z (Å)   Fx (kJ/mol/Å)  Fy (kJ/mol/Å)  Fz (kJ/mol/Å)
Cl1   -3.383  -1.148  -2.043  -53.0          -12.6          -5.2
C2    -1.916  -0.874  -1.162  62.3           484.7          -676.3
C3    -0.821  -0.241  -2.130  80.1           -767.6         -52.3
C4    -0.850  1.034   -2.666  -196.3         324.0          213.2
C5    0.250   0.751   -1.771  -35.4          -103.2         458.7
O6    -0.006  1.254   -0.313  -107.7         280.4          -536.1
C7    0.519   0.688   0.682   248.5          -608.2         350.2
C8    0.250   1.197   2.060   197.4          -301.7         -332.3
C9    0.733   0.553   3.152   257.8          -1039.4        -1819.6
C10   1.506   -0.697  2.907   -148.1         156.2          864.8
C11   1.553   -1.296  1.776   33.1           -65.0          -619.0
C12   1.190   -0.638  0.521   -123.4         167.6          95.4
H13   -1.934  -0.132  -0.523  -154.7         368.1          337.3
H14   -1.627  -1.607  -0.649  233.2          -627.6         312.7
H15   -0.428  -1.123  -2.816  -64.3          190.5          112.6
H16   -1.628  1.678   -2.287  1.9            32.7           8.7
H17   -0.501  1.293   -3.546  85.9           72.1           -444.4
H18   1.274   0.473   -2.025  -30.2          73.7           21.2
H19   0.051   2.176   2.001   -158.0         337.1          54.6
H20   0.709   0.927   3.882   -57.3          855.3          1772.2
H21   1.867   -1.344  3.948   -98.2          197.3          -299.1
H22   1.950   -2.270  1.707   52.4           -86.9          -10.9
H23   1.336   -1.112  -0.515  -25.9          72.5           193.2

# O=CN(C(=O)O)c1ccc(C(F)(F)F)cc1

Energy above the relaxed shape: 474.2 kJ/mol

atom  x (Å)   y (Å)   z (Å)   Fx (kJ/mol/Å)  Fy (kJ/mol/Å)  Fz (kJ/mol/Å)
O1    -2.617  2.993   1.225   -101.4         -26.2          156.6
C2    -1.773  2.295   0.759   308.3          -331.0         -309.2
N3    -1.365  0.846   1.012   -952.7         927.5          530.4
C4    -2.132  0.317   2.119   269.8          -591.0         39.2
O5    -1.713  -0.842  2.380   -199.8         272.3          39.0
O6    -3.134  0.911   2.750   130.1          313.0          -274.3
C7    -0.504  0.204   0.330   501.0          -201.0         355.8
C8    -0.569  -0.024  -0.909  -355.3         -9.7           -1251.6
C9    0.390   -0.603  -1.809  136.7          132.3          842.4
C10   1.614   -0.915  -1.048  -258.4         -321.1         -599.5
C11   2.593   -1.756  -1.858  17.8           232.1          35.3
F12   3.728   -1.719  -1.279  361.5          -15.3          287.0
F13   2.398   -2.995  -2.139  -192.5         -235.3         7.0
F14   2.844   -1.177  -2.989  -57.4          157.7          -315.8
C15   1.685   -0.992  0.258   -317.8         421.3          460.5
C16   0.592   -0.220  0.997   454.2          -276.8         -47.0
H17   -1.190  2.598   -0.119  18.5           37.2           14.5
H18   -3.151  1.903   2.255   -39.6          -233.9         157.9
H19   -1.566  0.421   -1.526  239.3          -127.2         181.0
H20   0.339   -0.627  -2.796  -42.8          -19.4          -387.9
H21   2.609   -1.038  0.757   86.2           -91.8          60.8
H22   0.734   0.007   2.038   -5.5           -13.5          17.9